# Isomers of C3H3N3O2, computed (isolated molecules, 298.15 K, ±1.5 kJ/mol)

isomer: enthalpy above the lowest of these (kJ/mol)
- O/N=C\c1conn1: 318
- O=C(O)c1cnn[nH]1: 33
- O=C(O)n1cnnc1: 0